Computed acidities of CC#CCC(=O)C(O)F (gas phase, 298.15 K, from a machine-learned potential, ±0.02 eV)

ion formed: atom, deprotonation enthalpy (eV)
CC#C[CH-]C(=O)C(O)F: C, 14.626
CC#CCC(=O)C([O-])F: O, 14.862
CC#CCC(=O)[C-](O)F: C, 15.793